Conformers (calculated, gas phase, atoms numbered as in the SMILES, hydrogens last, ±0.4 kJ/mol)

O=C(O)CC(=O)O/N=C\O:

conformer,shape,energy above the lowest (kJ/mol)
1,O1-C2-O3-H11 0°; O1-C2-C4-C5 11°; C2-C4-C5-O6 105°; C4-C5-O7-N8 176°; C5-O7-N8-C9 -97°; hydrogen bond O10-H···O1 1.90 Å,0.0
2,O1-C2-O3-H11 -1°; O1-C2-C4-C5 -13°; C2-C4-C5-O6 112°; C4-C5-O7-N8 -1°; C5-O7-N8-C9 170°,8.1
3,O1-C2-O3-H11 -1°; O1-C2-C4-C5 157°; C2-C4-C5-O6 117°; C4-C5-O7-N8 2°; C5-O7-N8-C9 176°,9.9
4,O1-C2-O3-H11 -179°; O1-C2-C4-C5 179°; C2-C4-C5-O6 0°; C4-C5-O7-N8 0°; C5-O7-N8-C9 -178°; hydrogen bond O3-H···O6 1.75 Å,11.3
5,O1-C2-O3-H11 -3°; O1-C2-C4-C5 98°; C2-C4-C5-O6 0°; C4-C5-O7-N8 0°; C5-O7-N8-C9 178°,11.7

CC[C@@H]1CC[C@@](C#N)([C@H](N)N(C)C)CO1:

conformer,shape,energy above the lowest (kJ/mol)
1,C1-C2-C3-C4 -176°; C5-C6-C9-N10 -69°; C6-C9-N10-H27 173°; C6-C9-N11-C12 73°; C2 on C3 equatorial; C7 on C6 axial; C9 on C6 equatorial,0.0
2,C1-C2-C3-C4 -64°; C5-C6-C9-N10 -68°; C6-C9-N10-H27 173°; C6-C9-N11-C12 -162°; C2 on C3 equatorial; C7 on C6 axial; C9 on C6 equatorial,2.1
3,C1-C2-C3-C4 -64°; C5-C6-C9-N10 -71°; C6-C9-N10-H27 -46°; C6-C9-N11-C12 75°; C2 on C3 equatorial; C7 on C6 axial; C9 on C6 equatorial,6.5
4,C1-C2-C3-C4 61°; C5-C6-C9-N10 -71°; C6-C9-N10-H27 -46°; C6-C9-N11-C12 75°; C2 on C3 equatorial; C7 on C6 axial; C9 on C6 equatorial,7.5
5,C1-C2-C3-C4 -176°; C5-C6-C9-N10 -64°; C6-C9-N10-H27 -177°; C6-C9-N11-C12 -84°; C2 on C3 equatorial; C7 on C6 axial; C9 on C6 equatorial,11.4

CC[C@@H]1CC[C@](C#N)([C@H](N)N(C)C)CO1:

conformer,shape,energy above the lowest (kJ/mol)
1,C1-C2-C3-C4 178°; C5-C6-C9-N10 173°; C6-C9-N10-H27 171°; C6-C9-N11-C12 -162°,0.0
2,C1-C2-C3-C4 179°; C5-C6-C9-N10 177°; C6-C9-N10-H27 -178°; C6-C9-N11-C12 -84°; C2 on C3 axial; C7 on C6 axial; C9 on C6 equatorial,5.3
3,C1-C2-C3-C4 -67°; C5-C6-C9-N10 177°; C6-C9-N10-H27 -177°; C6-C9-N11-C12 -84°; C2 on C3 axial; C7 on C6 axial; C9 on C6 equatorial,8.1
4,C1-C2-C3-C4 178°; C5-C6-C9-N10 68°; C6-C9-N10-H27 56°; C6-C9-N11-C12 98°; C2 on C3 axial; C7 on C6 axial; C9 on C6 equatorial,9.0
5,C1-C2-C3-C4 179°; C5-C6-C9-N10 176°; C6-C9-N10-H27 -180°; C6-C9-N11-C12 -83°,11.1

Cc1ccc(NC(=S)NCCl)cc1:

conformer,shape,energy above the lowest (kJ/mol)
1,C4-C5-N6-C7 -56°; C5-N6-C7-S8 178°; N6-C7-N9-C10 -170°; C7-N9-C10-Cl11 86°,0.0
2,C4-C5-N6-C7 53°; C5-N6-C7-S8 -178°; N6-C7-N9-C10 178°; C7-N9-C10-Cl11 161°,6.6
3,C4-C5-N6-C7 -135°; C5-N6-C7-S8 1°; N6-C7-N9-C10 6°; C7-N9-C10-Cl11 -75°,7.7
4,C4-C5-N6-C7 -129°; C5-N6-C7-S8 -2°; N6-C7-N9-C10 169°; C7-N9-C10-Cl11 -83°,13.0
5,C4-C5-N6-C7 -133°; C5-N6-C7-S8 0°; N6-C7-N9-C10 177°; C7-N9-C10-Cl11 174°,21.4

OB(O)c1cccc(Cc2ccccc2)c1:

conformer,shape,energy above the lowest (kJ/mol)
1,H17-O1-B2-O3 1°; O1-B2-O3-H18 -178°; O1-B2-C4-C5 -175°; C7-C8-C9-C10 59°; C8-C9-C10-C11 -130°,0.0
2,H17-O1-B2-O3 -179°; O1-B2-O3-H18 0°; O1-B2-C4-C5 -176°; C7-C8-C9-C10 60°; C8-C9-C10-C11 -131°,0.7
3,H17-O1-B2-O3 179°; O1-B2-O3-H18 -1°; O1-B2-C4-C5 -5°; C7-C8-C9-C10 115°; C8-C9-C10-C11 116°,1.0

CS(=O)(=O)Cc1cccc(Oc2ccccc2)c1:

conformer,shape,energy above the lowest (kJ/mol)
1,C1-S2-C5-C6 -57°; S2-C5-C6-C7 108°; C9-C10-O11-C12 165°; C10-O11-C12-C13 -72°,0.0
2,C1-S2-C5-C6 -59°; S2-C5-C6-C7 -78°; C9-C10-O11-C12 146°; C10-O11-C12-C13 -50°,0.1
3,C1-S2-C5-C6 54°; S2-C5-C6-C7 68°; C9-C10-O11-C12 148°; C10-O11-C12-C13 138°,0.8
4,C1-S2-C5-C6 57°; S2-C5-C6-C7 71°; C9-C10-O11-C12 40°; C10-O11-C12-C13 -141°,1.0